**Calculated conformers (isolated molecules, atoms numbered as in the SMILES, hydrogens last, ±0.004 eV)**

O=C(N[C@@H]1CN[C@H]2CC[C@@H]2C1)C1CCCCCCC1

conformer  shape                                                                                                                  ΔE (eV)
1          O1-C2-N3-C4 -1°; C2-N3-C4-C5 -82°; O1-C2-C12-C13 42°; N3 on C4 equatorial; C8 on C7 equatorial; C9 on C10 equatorial   0.000
2          O1-C2-N3-C4 -7°; C2-N3-C4-C5 -78°; O1-C2-C12-C13 -40°; N3 on C4 equatorial; C8 on C7 equatorial; C9 on C10 equatorial  0.016
3          O1-C2-N3-C4 -1°; C2-N3-C4-C5 -123°; O1-C2-C12-C13 70°; N3 on C4 equatorial; C8 on C7 equatorial; C9 on C10 equatorial  0.053
4          O1-C2-N3-C4 -5°; C2-N3-C4-C5 -80°; O1-C2-C12-C13 -41°; N3 on C4 equatorial; C8 on C7 equatorial; C9 on C10 equatorial  0.077
5          O1-C2-N3-C4 -7°; C2-N3-C4-C5 -77°; O1-C2-C12-C13 83°; N3 on C4 equatorial; C8 on C7 equatorial; C9 on C10 equatorial   0.106

O=C(N[C@@H]1CN[C@H]2CC[C@H]2C1)C1CCCCCCC1

conformer  shape                                                                                                         ΔE (eV)
1          O1-C2-N3-C4 10°; C2-N3-C4-C5 -156°; O1-C2-C12-C13 -79°; N3 on C4 equatorial; C8 on C7 axial; C9 on C10 axial  0.000
2          O1-C2-N3-C4 -4°; C2-N3-C4-C5 -75°; O1-C2-C12-C13 -42°                                                         0.010
3          O1-C2-N3-C4 0°; C2-N3-C4-C5 62°; O1-C2-C12-C13 108°                                                           0.079
4          O1-C2-N3-C4 -5°; C2-N3-C4-C5 -63°; O1-C2-C12-C13 -40°                                                         0.109
5          O1-C2-N3-C4 -1°; C2-N3-C4-C5 -156°; O1-C2-C12-C13 71°                                                         0.111

O=CC[C@@H](Br)N=O

conformer  shape                                                 ΔE (eV)
1          O1-C2-C3-C4 -12°; C2-C3-C4-Br5 174°; C3-C4-N6-O7 -5°  0.000
2          O1-C2-C3-C4 14°; C2-C3-C4-Br5 77°; C3-C4-N6-O7 -4°    0.049
3          O1-C2-C3-C4 10°; C2-C3-C4-Br5 74°; C3-C4-N6-O7 126°   0.057
4          O1-C2-C3-C4 85°; C2-C3-C4-Br5 64°; C3-C4-N6-O7 -5°    0.085
5          O1-C2-C3-C4 99°; C2-C3-C4-Br5 63°; C3-C4-N6-O7 125°   0.090

11
O=CC[C@@H](Br)N=O conformer 1, 0.000 eV
O 0.055 -1.294 1.644
C -0.445 -0.213 1.453
C -0.593 0.405 0.086
C 0.198 -0.344 -0.951
Br -0.144 0.323 -2.735
N 1.697 -0.223 -0.818
O 2.032 0.533 0.053
H -0.847 0.381 2.290
H -0.292 1.452 0.128
H -1.652 0.388 -0.179
H -0.009 -1.409 -0.972

11
O=CC[C@@H](Br)N=O conformer 2, 0.049 eV
O 1.946 1.200 -0.167
C 1.607 0.214 0.437
C 0.196 -0.314 0.462
C -0.667 0.304 -0.603
Br -0.303 -0.439 -2.352
N -2.147 0.099 -0.443
O -2.433 -0.610 0.487
H 2.332 -0.352 1.046
H -0.221 -0.077 1.447
H 0.203 -1.401 0.392
H -0.513 1.375 -0.706

11
O=CC[C@@H](Br)N=O conformer 3, 0.057 eV
O 0.240 1.005 -2.020
C -0.529 0.162 -1.634
C -0.496 -0.439 -0.251
C 0.431 0.287 0.691
Br -0.313 1.979 1.250
N 0.538 -0.511 1.953
O 1.681 -0.757 2.240
H -1.307 -0.245 -2.301
H -0.156 -1.475 -0.363
H -1.507 -0.487 0.156
H 1.417 0.480 0.277

11
O=CC[C@@H](Br)N=O conformer 4, 0.085 eV
O -1.612 -1.221 1.465
C -0.964 -1.281 0.449
C -0.544 -0.047 -0.315
C 0.737 0.500 0.263
Br 2.225 -0.727 0.054
N 1.246 1.765 -0.380
O 0.598 2.105 -1.332
H -0.631 -2.249 0.045
H -1.321 0.710 -0.203
H -0.407 -0.267 -1.373
H 0.672 0.710 1.328